**Bond lengths and angles of CC(C)(C)c1ncccc1-c1ccc(F)cc1 (computed, isolated molecules, atoms numbered as in the SMILES, hydrogens last)**

| bond | length (Å) |
| --- | --- |
| C1-C2 | 1.531 |
| C2-C3 | 1.533 |
| C2-C4 | 1.534 |
| C2-C5 | 1.535 |
| C5:N6 | 1.340 |
| N6:C7 | 1.331 |
| C7:C8 | 1.384 |
| C8:C9 | 1.385 |
| C9:C10 | 1.395 |
| C10-C11 | 1.489 |
| C11:C12 | 1.394 |
| C12:C13 | 1.391 |
| C13:C14 | 1.382 |
| C14-F15 | 1.343 |
| C14:C16 | 1.383 |
| C16:C17 | 1.389 |
| C10:C5 | 1.413 |
| C17:C11 | 1.396 |

| angle | value (degrees) |
| --- | --- |
| C1-C2-C3 | 107.4 |
| C1-C2-C4 | 108.0 |
| C1-C2-C5 | 109.8 |
| C3-C2-C4 | 109.5 |
| C3-C2-C5 | 113.0 |
| C4-C2-C5 | 108.9 |
| C2-C5-N6 | 114.4 |
| C2-C5-C10 | 125.1 |
| N6-C5-C10 | 120.5 |
| C5-N6-C7 | 120.2 |
| N6-C7-C8 | 123.3 |
| C7-C8-C9 | 117.2 |
| C8-C9-C10 | 120.6 |
| C9-C10-C11 | 116.0 |